**Bond strengths, computed (isolated molecules, 298.15 K, from a machine-learned potential, ±0.6 kcal/mol)**

**CC(=O)Oc1ccc2ccc(C=O)cc2n1**

bond: radicals formed | bond dissociation enthalpy (kcal/mol)
C-O: acetyl radical, C[C]=O + [O]c1ccc2ccc(C=O)cc2n1 | 81.0
C-H: CC(=O)Oc1ccc2ccc([C]=O)cc2n1 + hydrogen atom, [H] | 91.5
C-C: methyl radical, [CH3] + O=[C]Oc1ccc2ccc(C=O)cc2n1 | 92.5
C-O: CC([O])=O + O=Cc1ccc2cc[c]nc2c1 | 98.1
C-H: [CH2]C(=O)Oc1ccc2ccc(C=O)cc2n1 + hydrogen atom, [H] | 98.5
C-C: CC(=O)Oc1ccc2cc[c]cc2n1 + formyl radical, [CH]=O | 99.3
C-H: CC(=O)Oc1ccc2[c]cc(C=O)cc2n1 + hydrogen atom, [H] | 113.1
C-H: CC(=O)Oc1c[c]c2ccc(C=O)cc2n1 + hydrogen atom, [H] | 113.4
C-H: CC(=O)Oc1[c]cc2ccc(C=O)cc2n1 + hydrogen atom, [H] | 114.2
C-H: CC(=O)Oc1ccc2c[c]c(C=O)cc2n1 + hydrogen atom, [H] | 115.0
C-H: CC(=O)Oc1ccc2ccc(C=O)[c]c2n1 + hydrogen atom, [H] | 115.8

**NC(=O)c1cc(C=O)[nH]n1**

C-H: NC(=O)c1cc([C]=O)[nH]n1 + hydrogen atom, [H] | 92.8
C-N: amino radical, [NH2] + O=[C]c1cc(C=O)[nH]n1 | 103.0
C-C: NC(=O)c1c[c][nH]n1 + formyl radical, [CH]=O | 106.5
C-C: N[C]=O + O=Cc1c[c]n[nH]1 | 108.8
N-H: NC(=O)C1=N[N]C(C=O)=C1 + hydrogen atom, [H] | 111.7
N-H: [NH]C(=O)c1cc(C=O)[nH]n1 + hydrogen atom, [H] | 115.7
C-H: NC(=O)c1[c]c(C=O)[nH]n1 + hydrogen atom, [H] | 122.8

**BrC(Cc1nnsn1)n1cnnn1**

C-Br: bromine atom, [Br] + [CH](Cc1nnsn1)n1cnnn1 | 63.2
C-C: Br[CH]n1cnnn1 + [CH2]c1nnsn1 | 77.0
C-H: BrC([CH]c1nnsn1)n1cnnn1 + hydrogen atom, [H] | 91.3
C-N: Br[CH]Cc1nnsn1 + C1=NN=N[N]1 | 95.3
C-H: Br[C](Cc1nnsn1)n1cnnn1 + hydrogen atom, [H] | 95.6
C-C: [CH2]C(Br)n1cnnn1 + [c]1nnsn1 | 108.4
C-H: BrC(Cc1nnsn1)n1[c]nnn1 + hydrogen atom, [H] | 121.7